# Computed vibrations (gas phase, harmonic)

## NCCOC(=O)OC[SiH3], C4H11NO3Si

Vibrational wavenumbers, cm⁻¹: 38, 46, 75, 97, 123, 167, 196, 217, 255, 288, 334, 452, 505, 515, 634, 711, 802, 806, 859, 868, 881, 927, 939, 960, 966, 1000, 1020, 1111, 1139, 1164, 1210, 1253, 1274, 1287, 1347, 1351, 1414, 1455, 1486, 1508, 1510, 1661, 1806, 2260, 2271, 2275, 3000, 3051, 3073, 3088, 3101, 3135, 3513, 3598
Zero-point energy: 98.7 kcal/mol
Entropy at 298.15 K (vibrations below 60 cm^-1 counted as 60): 445.9 J/(mol K)
Rotational constants (GHz): 3.388, 0.505, 0.454

## FCCC=S, C3H5FS

Vibrational wavenumbers, cm⁻¹: 51, 124, 268, 368, 489, 786, 837, 904, 1033, 1082, 1102, 1162, 1228, 1270, 1343, 1403, 1428, 1467, 1525, 3041, 3065, 3106, 3120, 3125
Zero-point energy: 47.6 kcal/mol
Entropy at 298.15 K (vibrations below 60 cm^-1 counted as 60): 326.1 J/(mol K)
Rotational constants (GHz): 12.682, 1.705, 1.621

## O=C(N[C@@H]1C[C@@H]2COO[C@@H]2C1)c1ncnc2ncnnc12, C12H12N6O3

Vibrational wavenumbers, cm⁻¹: 23, 35, 47, 66, 86, 116, 135, 172, 184, 234, 244, 286, 338, 370, 378, 417, 421, 445, 457, 477, 543, 561, 567, 623, 634, 673, 674, 721, 752, 767, 785, 798, 823, 830, 869, 876, 885, 902, 922, 935, 965, 980, 990, 996, 1003, 1006, 1021, 1049, 1079, 1084, 1104, 1141, 1149, 1176, 1177, 1224, 1246, 1254, 1269, 1285, 1299, 1322, 1329, 1334, 1337, 1363, 1370, 1375, 1382, 1391, 1412, 1456, 1470, 1488, 1498, 1501, 1559, 1575, 1596, 1620, 1748, 3054, 3057, 3061, 3098, 3110, 3115, 3123, 3126, 3141, 3201, 3210, 3532
Zero-point energy: 158.0 kcal/mol
Entropy at 298.15 K (vibrations below 60 cm^-1 counted as 60): 537.4 J/(mol K)
Rotational constants (GHz): 0.576, 0.240, 0.197

## O=C(N[C@@H]1C[C@H]2COO[C@@H]2C1)c1ncnc2ncnnc12, C12H12N6O3

Vibrational wavenumbers, cm⁻¹: 12, 20, 50, 63, 84, 99, 120, 175, 189, 217, 228, 250, 294, 346, 356, 400, 422, 448, 470, 512, 529, 541, 563, 568, 606, 633, 656, 684, 685, 689, 755, 799, 807, 850, 860, 871, 881, 917, 932, 945, 970, 981, 1003, 1007, 1012, 1056, 1063, 1082, 1119, 1140, 1159, 1160, 1166, 1171, 1185, 1214, 1247, 1258, 1270, 1294, 1307, 1318, 1323, 1332, 1334, 1367, 1386, 1393, 1403, 1404, 1423, 1444, 1496, 1500, 1504, 1523, 1563, 1574, 1588, 1610, 1751, 2977, 3032, 3043, 3060, 3067, 3089, 3119, 3135, 3138, 3201, 3213, 3518
Zero-point energy: 157.6 kcal/mol
Entropy at 298.15 K (vibrations below 60 cm^-1 counted as 60): 548.1 J/(mol K)
Rotational constants (GHz): 0.677, 0.155, 0.134

## O=C(N[C@@H]1C[C@H]2COO[C@H]2C1)c1ncnc2ncnnc12, C12H12N6O3

Vibrational wavenumbers, cm⁻¹: 14, 33, 47, 58, 85, 100, 116, 176, 206, 237, 241, 310, 320, 356, 375, 395, 405, 447, 458, 501, 538, 546, 563, 602, 620, 654, 680, 686, 700, 764, 796, 812, 838, 845, 866, 871, 877, 902, 922, 943, 969, 981, 1002, 1006, 1007, 1032, 1050, 1062, 1066, 1127, 1136, 1155, 1162, 1187, 1191, 1241, 1251, 1258, 1274, 1299, 1313, 1322, 1332, 1334, 1340, 1343, 1366, 1369, 1390, 1403, 1414, 1444, 1481, 1500, 1503, 1507, 1563, 1579, 1588, 1609, 1754, 3034, 3040, 3048, 3074, 3080, 3103, 3115, 3119, 3129, 3201, 3212, 3517
Zero-point energy: 157.9 kcal/mol
Entropy at 298.15 K (vibrations below 60 cm^-1 counted as 60): 543.1 J/(mol K)
Rotational constants (GHz): 0.813, 0.146, 0.129

## CNCN([C@@H](N)[Si](C)(C)C)[C@@H](O)[C@@H](S)Oc1nc(F)ns1, C10H22FN5O2S2Si

Vibrational wavenumbers, cm⁻¹: 7, 28, 32, 41, 55, 74, 76, 108, 123, 136, 137, 146, 148, 160, 170, 182, 199, 211, 214, 221, 228, 239, 252, 277, 288, 292, 297, 303, 344, 361, 365, 414, 422, 466, 484, 552, 594, 600, 622, 626, 637, 676, 683, 692, 702, 708, 730, 751, 761, 772, 788, 823, 856, 861, 866, 874, 888, 904, 935, 968, 980, 989, 1014, 1031, 1046, 1074, 1089, 1120, 1133, 1170, 1192, 1203, 1255, 1265, 1275, 1289, 1292, 1300, 1325, 1336, 1344, 1370, 1397, 1403, 1414, 1424, 1457, 1460, 1460, 1462, 1469, 1474, 1479, 1480, 1488, 1504, 1521, 1525, 1555, 1592, 1628, 2707, 2965, 2975, 2985, 3023, 3024, 3028, 3053, 3073, 3100, 3103, 3108, 3109, 3110, 3119, 3120, 3126, 3131, 3466, 3512, 3568, 3584
Zero-point energy: 213.9 kcal/mol
Entropy at 298.15 K (vibrations below 60 cm^-1 counted as 60): 708.4 J/(mol K)
Rotational constants (GHz): 0.309, 0.175, 0.138